# Enthalpies of homolysis of OC1COCSC1 (calculated, gas phase, 298.15 K, some bonds left out, machine-learned potential, ±1.8 kJ/mol)

bond: radicals formed, enthalpy of homolysis (kJ/mol)
C-H: OC1CO[CH]SC1 + [H], 389.7
C-H: OC1[CH]SCOC1 + [H], 397.0
C-H: O[C]1COCSC1 + [H], 403.6
C-O: [OH] + [CH]1COCSC1, 407.0
O-H: [O]C1COCSC1 + [H], 449.7